## Conformers, computed (isolated molecules, atoms numbered as in the SMILES, hydrogens last, ±0.4 kJ/mol)

### O=C(O)[C@H]1O[C@H]2[C@@H](CCN2CCl)C[C@H]1C(F)F

conformer: shape, energy above the lowest (kJ/mol)
1: O1-C2-O3-H18 1°; O1-C2-C4-O5 -140°; C9-N10-C11-Cl12 -63°; C13-C14-C15-F16 176°; C2 on C4 axial; N10 on C6 equatorial; C8 on C7 equatorial; C15 on C14 equatorial, 0.0
2: O1-C2-O3-H18 0°; O1-C2-C4-O5 143°; C9-N10-C11-Cl12 -63°; C13-C14-C15-F16 -68°; C2 on C4 axial; N10 on C6 equatorial; C8 on C7 equatorial; C15 on C14 equatorial, 15.3
3: O1-C2-O3-H18 -180°; O1-C2-C4-O5 172°; C9-N10-C11-Cl12 -64°; C13-C14-C15-F16 -57°; hydrogen bond O3-H···O5 1.89 Å, 18.1
4: O1-C2-O3-H18 -180°; O1-C2-C4-O5 -168°; C9-N10-C11-Cl12 -70°; C13-C14-C15-F16 -86°; C2 on C4 axial; N10 on C6 equatorial; C8 on C7 equatorial; C15 on C14 equatorial; hydrogen bond O3-H···O5 2.07 Å, 20.7
5: O1-C2-O3-H18 -1°; O1-C2-C4-O5 -140°; C9-N10-C11-Cl12 72°; C13-C14-C15-F16 -68°; C2 on C4 axial; N10 on C6 equatorial; C8 on C7 equatorial; C15 on C14 equatorial, 26.0

### O=C(O)[C@H]1O[C@@H]2[C@H](CCN2CCl)C[C@H]1C(F)F

1: O1-C2-O3-H18 178°; O1-C2-C4-O5 -179°; C9-N10-C11-Cl12 64°; C13-C14-C15-F16 65°; C2 on C4 equatorial; N10 on C6 equatorial; C8 on C7 equatorial; C15 on C14 axial; hydrogen bond O3-H···O5 1.90 Å, 0.0
2: O1-C2-O3-H18 -3°; O1-C2-C4-O5 -12°; C9-N10-C11-Cl12 64°; C13-C14-C15-F16 -162°; C2 on C4 equatorial; N10 on C6 equatorial; C8 on C7 equatorial; C15 on C14 axial, 4.6
3: O1-C2-O3-H18 0°; O1-C2-C4-O5 -161°; C9-N10-C11-Cl12 64°; C13-C14-C15-F16 63°; C2 on C4 equatorial; N10 on C6 equatorial; C8 on C7 equatorial; C15 on C14 axial, 9.3
4: O1-C2-O3-H18 -178°; O1-C2-C4-O5 164°; C9-N10-C11-Cl12 64°; C13-C14-C15-F16 -170°; C2 on C4 equatorial; N10 on C6 equatorial; C8 on C7 equatorial; C15 on C14 axial; hydrogen bond O3-H···O5 1.96 Å, 11.9
5: O1-C2-O3-H18 1°; O1-C2-C4-O5 -5°; C9-N10-C11-Cl12 64°; C13-C14-C15-F16 56°; C2 on C4 equatorial; N10 on C6 equatorial; C8 on C7 equatorial; C15 on C14 axial, 12.0

### O=C(O)[C@H]1O[C@@H]2[C@H](CCN2CCl)C[C@@H]1C(F)F

1: O1-C2-O3-H18 2°; O1-C2-C4-O5 -121°; C9-N10-C11-Cl12 64°; C13-C14-C15-F16 -64°; C2 on C4 equatorial; N10 on C6 equatorial; C8 on C7 equatorial; C15 on C14 equatorial, 0.0
2: O1-C2-O3-H18 0°; O1-C2-C4-O5 -42°; C9-N10-C11-Cl12 64°; C13-C14-C15-F16 -61°; C2 on C4 equatorial; N10 on C6 equatorial; C8 on C7 equatorial; C15 on C14 equatorial, 6.3
3: O1-C2-O3-H18 -1°; O1-C2-C4-O5 -68°; C9-N10-C11-Cl12 64°; C13-C14-C15-F16 59°; C2 on C4 equatorial; N10 on C6 equatorial; C8 on C7 equatorial; C15 on C14 equatorial, 7.7
4: O1-C2-O3-H18 -174°; O1-C2-C4-O5 160°; C9-N10-C11-Cl12 64°; C13-C14-C15-F16 32°; C2 on C4 equatorial; N10 on C6 equatorial; C8 on C7 equatorial; C15 on C14 equatorial; hydrogen bond O3-H···O5 1.95 Å, 10.5
5: O1-C2-O3-H18 -179°; O1-C2-C4-O5 174°; C9-N10-C11-Cl12 -74°; C13-C14-C15-F16 -61°; C2 on C4 equatorial; N10 on C6 equatorial; C8 on C7 equatorial; C15 on C14 equatorial; hydrogen bond O3-H···O5 1.88 Å, 18.5

### O=C(O)[C@H]1OC[C@@H](O)[C@H]2CCC[C@@H]21

1: O1-C2-O3-H14 -179°; O1-C2-C4-O5 -179°; C6-C7-O8-H19 47°; C2 on C4 equatorial; O8 on C7 axial; C10 on C9 equatorial; C12 on C13 equatorial; hydrogen bond O3-H···O5 1.89 Å, 0.0
2: O1-C2-O3-H14 -179°; O1-C2-C4-O5 173°; C6-C7-O8-H19 -179°; C2 on C4 equatorial; O8 on C7 axial; C10 on C9 equatorial; C12 on C13 equatorial; hydrogen bond O3-H···O5 1.89 Å, 3.3
3: O1-C2-O3-H14 -1°; O1-C2-C4-O5 145°; C6-C7-O8-H19 40°; C2 on C4 equatorial; O8 on C7 axial; C10 on C9 equatorial; C12 on C13 equatorial, 5.5
4: O1-C2-O3-H14 2°; O1-C2-C4-O5 -109°; C6-C7-O8-H19 43°; C2 on C4 equatorial; O8 on C7 axial; C10 on C9 equatorial; C12 on C13 equatorial, 7.5
5: O1-C2-O3-H14 2°; O1-C2-C4-O5 -124°; C6-C7-O8-H19 -179°; C2 on C4 equatorial; O8 on C7 axial; C10 on C9 equatorial; C12 on C13 equatorial, 16.1

### O=C(O)[C@H]1OC[C@@H](O)[C@@H]2CCC[C@H]21

1: O1-C2-O3-H14 -1°; O1-C2-C4-O5 -35°; C6-C7-O8-H19 -66°; C2 on C4 axial; O8 on C7 equatorial; C10 on C9 equatorial; C12 on C13 equatorial, 0.0
2: O1-C2-O3-H14 -1°; O1-C2-C4-O5 156°; C6-C7-O8-H19 -66°; C2 on C4 axial; O8 on C7 equatorial; C10 on C9 equatorial; C12 on C13 equatorial, 3.9
3: O1-C2-O3-H14 0°; O1-C2-C4-O5 -130°; C6-C7-O8-H19 178°; C2 on C4 axial; O8 on C7 equatorial; C10 on C9 equatorial; C12 on C13 equatorial, 4.6
4: O1-C2-O3-H14 -175°; O1-C2-C4-O5 164°; C6-C7-O8-H19 175°; hydrogen bond O3-H···O5 1.89 Å, 10.0
5: O1-C2-O3-H14 -1°; O1-C2-C4-O5 -40°; C6-C7-O8-H19 61°, 14.5

### O=C(O)[C@H]1OC[C@H]2CC[C@H]21

1: O1-C2-O3-H11 -179°; O1-C2-C4-O5 175°; hydrogen bond O3-H···O5 1.91 Å, 0.0
2: O1-C2-O3-H11 -1°; O1-C2-C4-O5 -16°, 7.9
3: O1-C2-O3-H11 -1°; O1-C2-C4-O5 -16°, 8.0
4: O1-C2-O3-H11 0°; O1-C2-C4-O5 167°, 9.2